Bond strengths (computed, gas phase, 298.15 K, some bonds left out, ±0.02 eV):

CC(C)(C)C1CCCC1N:

| bond | radicals formed | bond dissociation enthalpy (eV) |
| --- | --- | --- |
| C-C | tert-butyl radical, C[C](C)C + NC1[CH]CCC1 | 3.589 |
| C-N | CC(C)(C)C1[CH]CCC1 + amino radical, [NH2] | 3.613 |
| C-C | methyl radical, [CH3] + C[C](C)C1CCCC1N | 3.741 |
| C-H | CC(C)(C)C1CCC[C]1N + hydrogen atom, [H] | 3.929 |
| C-H | CC(C)(C)[C]1CCCC1N + hydrogen atom, [H] | 4.143 |
| C-H | CC(C)(C)C1[CH]CCC1N + hydrogen atom, [H] | 4.200 |
| C-H | CC(C)(C)C1C[CH]CC1N + hydrogen atom, [H] | 4.236 |
| C-H | CC(C)(C)C1CC[CH]C1N + hydrogen atom, [H] | 4.251 |
| N-H | CC(C)(C)C1CCCC1[NH] + hydrogen atom, [H] | 4.307 |
| C-H | [CH2]C(C)(C)C1CCCC1N + hydrogen atom, [H] | 4.403 |

CC(C)(C)C1CCCC1OO:

| bond | radicals formed | bond dissociation enthalpy (eV) |
| --- | --- | --- |
| O-O | CC(C)(C)C1CCCC1[O] + hydroxyl radical, [OH] | 1.896 |
| C-O | CC(C)(C)C1[CH]CCC1 + [O]O | 3.022 |
| C-C | tert-butyl radical, C[C](C)C + OOC1[CH]CCC1 | 3.600 |
| O-H | CC(C)(C)C1CCCC1O[O] + hydrogen atom, [H] | 3.671 |
| C-C | methyl radical, [CH3] + C[C](C)C1CCCC1OO | 3.777 |
| C-H | CC(C)(C)[C]1CCCC1OO + hydrogen atom, [H] | 4.126 |
| C-H | CC(C)(C)C1[CH]CCC1OO + hydrogen atom, [H] | 4.230 |
| C-H | CC(C)(C)C1C[CH]CC1OO + hydrogen atom, [H] | 4.277 |
| C-H | CC(C)(C)C1CC[CH]C1OO + hydrogen atom, [H] | 4.277 |
| C-H | [CH2]C(C)(C)C1CCCC1OO + hydrogen atom, [H] | 4.411 |

CC(C)(C)C1CCCC1S(C)(=O)=O:

| bond | radicals formed | bond dissociation enthalpy (eV) |
| --- | --- | --- |
| C-S | CC(C)(C)C1[CH]CCC1 + C[S](=O)=O | 3.061 |
| C-S | CC(C)(C)C1CCCC1[S](=O)=O + methyl radical, [CH3] | 3.077 |
| C-C | tert-butyl radical, C[C](C)C + CS(=O)(=O)C1[CH]CCC1 | 3.599 |
| C-C | methyl radical, [CH3] + C[C](C)C1CCCC1S(C)(=O)=O | 3.718 |
| C-H | CC(C)(C)[C]1CCCC1S(C)(=O)=O + hydrogen atom, [H] | 4.102 |
| C-H | CC(C)(C)C1[CH]CCC1S(C)(=O)=O + hydrogen atom, [H] | 4.213 |
| C-H | CC(C)(C)C1CC[CH]C1S(C)(=O)=O + hydrogen atom, [H] | 4.227 |
| C-H | CC(C)(C)C1CCC[C]1S(C)(=O)=O + hydrogen atom, [H] | 4.256 |
| C-H | CC(C)(C)C1C[CH]CC1S(C)(=O)=O + hydrogen atom, [H] | 4.282 |
| C-H | [CH2]C(C)(C)C1CCCC1S(C)(=O)=O + hydrogen atom, [H] | 4.403 |
| C-H | [CH2]S(=O)(=O)C1CCCC1C(C)(C)C + hydrogen atom, [H] | 4.531 |

CC(C)(C)C1CCCC1[N+](=O)[O-]:

| bond | radicals formed | bond dissociation enthalpy (eV) |
| --- | --- | --- |
| C-N | CC(C)(C)C1[CH]CCC1 + O=[N+][O-] | 2.653 |
| C-C | tert-butyl radical, C[C](C)C + O=[N+]([O-])C1[CH]CCC1 | 3.612 |
| C-C | methyl radical, [CH3] + C[C](C)C1CCCC1[N+](=O)[O-] | 3.767 |
| C-H | CC(C)(C)[C]1CCCC1[N+](=O)[O-] + hydrogen atom, [H] | 4.098 |
| C-H | CC(C)(C)C1CCC[C]1[N+](=O)[O-] + hydrogen atom, [H] | 4.128 |
| C-H | CC(C)(C)C1[CH]CCC1[N+](=O)[O-] + hydrogen atom, [H] | 4.213 |
| C-H | CC(C)(C)C1CC[CH]C1[N+](=O)[O-] + hydrogen atom, [H] | 4.241 |
| C-H | CC(C)(C)C1C[CH]CC1[N+](=O)[O-] + hydrogen atom, [H] | 4.242 |
| C-H | [CH2]C(C)(C)C1CCCC1[N+](=O)[O-] + hydrogen atom, [H] | 4.407 |

CC(C)(C)C1CCCC1c1ccccc1:

| bond | radicals formed | bond dissociation enthalpy (eV) |
| --- | --- | --- |
| C-C | tert-butyl radical, C[C](C)C + [CH]1CCCC1c1ccccc1 | 3.564 |
| C-C | methyl radical, [CH3] + C[C](C)C1CCCC1c1ccccc1 | 3.704 |
| C-H | CC(C)(C)C1CCC[C]1c1ccccc1 + hydrogen atom, [H] | 3.755 |
| C-H | CC(C)(C)[C]1CCCC1c1ccccc1 + hydrogen atom, [H] | 4.117 |
| C-H | CC(C)(C)C1[CH]CCC1c1ccccc1 + hydrogen atom, [H] | 4.174 |
| C-H | CC(C)(C)C1C[CH]CC1c1ccccc1 + hydrogen atom, [H] | 4.194 |
| C-H | CC(C)(C)C1CC[CH]C1c1ccccc1 + hydrogen atom, [H] | 4.208 |
| C-C | CC(C)(C)C1[CH]CCC1 + phenyl radical, [c]1ccccc1 | 4.300 |
| C-H | [CH2]C(C)(C)C1CCCC1c1ccccc1 + hydrogen atom, [H] | 4.425 |
| C-H | CC(C)(C)C1CCCC1c1[c]cccc1 + hydrogen atom, [H] | 4.857 |
| C-H | CC(C)(C)C1CCCC1c1c[c]ccc1 + hydrogen atom, [H] | 4.874 |
| C-H | CC(C)(C)C1CCCC1c1cc[c]cc1 + hydrogen atom, [H] | 4.896 |

CC(C)C1CCCC1Br:

| bond | radicals formed | bond dissociation enthalpy (eV) |
| --- | --- | --- |
| C-Br | CC(C)C1[CH]CCC1 + bromine atom, [Br] | 3.042 |
| C-C | isopropyl radical, C[CH]C + BrC1[CH]CCC1 | 3.555 |
| C-C | methyl radical, [CH3] + C[CH]C1CCCC1Br | 3.838 |
| C-H | CC(C)[C]1CCCC1Br + hydrogen atom, [H] | 3.943 |
| C-H | CC(C)C1CC[CH]C1Br + hydrogen atom, [H] | 4.074 |
| C-H | CC(C)C1C[CH]CC1Br + hydrogen atom, [H] | 4.206 |
| C-H | CC(C)C1[CH]CCC1Br + hydrogen atom, [H] | 4.228 |
| C-H | C[C](C)C1CCCC1Br + hydrogen atom, [H] | 4.232 |
| C-H | CC(C)C1CCC[C]1Br + hydrogen atom, [H] | 4.237 |
| C-H | [CH2]C(C)C1CCCC1Br + hydrogen atom, [H] | 4.415 |